Calculated conformers (gas phase, atoms numbered as in the SMILES, hydrogens last, ±0.4 kJ/mol)

**COC(=O)[C@@H](N)C(=O)OCNC(C)=O**

conformer	shape	relative energy (kJ/mol)
1	C1-O2-C3-O4 1°; O2-C3-C5-N6 -163°; C3-C5-N6-H19 -37°; C3-C5-C7-O8 -85°; C5-C7-O9-C10 -171°	0.0
2	C1-O2-C3-O4 -4°; O2-C3-C5-N6 151°; C3-C5-N6-H19 45°; C3-C5-C7-O8 8°; C5-C7-O9-C10 179°	6.0
3	C1-O2-C3-O4 0°; O2-C3-C5-N6 33°; C3-C5-N6-H19 -55°; C3-C5-C7-O8 109°; C5-C7-O9-C10 180°	9.2
4	C1-O2-C3-O4 1°; O2-C3-C5-N6 -19°; C3-C5-N6-H19 178°; C3-C5-C7-O8 137°; C5-C7-O9-C10 -176°	11.8
5	C1-O2-C3-O4 -4°; O2-C3-C5-N6 154°; C3-C5-N6-H19 42°; C3-C5-C7-O8 0°; C5-C7-O9-C10 180°	15.4

**COC(=O)[C@@H](N)C(=O)OC[N+](=O)[O-]**

conformer	shape	relative energy (kJ/mol)
1	C1-O2-C3-O4 -6°; O2-C3-C5-N6 164°; C3-C5-N6-H18 74°; C3-C5-C7-O8 -96°; C5-C7-O9-C10 -170°	0.0
2	C1-O2-C3-O4 -1°; O2-C3-C5-N6 131°; C3-C5-N6-H18 167°; C3-C5-C7-O8 -129°; C5-C7-O9-C10 174°	0.0
3	C1-O2-C3-O4 -5°; O2-C3-C5-N6 176°; C3-C5-N6-H18 45°; C3-C5-C7-O8 107°; C5-C7-O9-C10 172°	0.4
4	C1-O2-C3-O4 -3°; O2-C3-C5-N6 164°; C3-C5-N6-H18 161°; C3-C5-C7-O8 -24°; C5-C7-O9-C10 168°	2.8
5	C1-O2-C3-O4 -4°; O2-C3-C5-N6 148°; C3-C5-N6-H18 46°; C3-C5-C7-O8 10°; C5-C7-O9-C10 -175°	5.8